# Reaction thermochemistry, calculated (gas phase, 298.15 K, from a machine-learned potential, ±2 kJ/mol)

reaction	type	reaction enthalpy (kJ/mol)	ΔG (kJ/mol)	log10 K
C1=CNCC1 + Br ⇌ BrC1CCNC1	addition of hydrogen bromide to the C=C bond	-56	-13	2.2
C1=CNCC1 + BrBr ⇌ BrC1CCNC1Br	addition of bromine to the C=C bond	-130	-86	15.0
C1=CNCC1 + ClCl ⇌ ClC1C=CNC1 + Cl	chlorination of a saturated carbon	-133	-132	23.0
C1=CNCC1 + O ⇌ OC1CCCN1	addition of water to the C=C bond	-51	-5	1.0
C=C(C)N1C=CCC1 + [H][H] ⇌ CC(C)N1C=CCC1	hydrogenation of the C=C bond	-105	-68	12.0
C=C(C)N1C=CCC1 + BrBr ⇌ CC(Br)(CBr)N1C=CCC1	addition of bromine to the C=C bond	-128	-81	14.1
C=C(C)N1C=CCC1 + Br ⇌ C=C(C)N1CCCC1Br	addition of hydrogen bromide to the C=C bond	-92	-46	8.0
C=C(C)N1C=CCC1 + C=CC=C ⇌ CC1(N2C=CCC2)CC=CCC1	Diels-Alder reaction with 1,3-butadiene	-146	-82	14.3